## Conformers (computed, gas phase, atoms numbered as in the SMILES, hydrogens last, machine-learned potential, ±0.1 kcal/mol)

### C[S@@](=O)[C@@H]1C(=O)NC(=O)[C@H]1CF

| conformer | shape | relative energy (kcal/mol) |
| --- | --- | --- |
| 1 | C1-S2-C4-C5 46°; C8-C10-C11-F12 65° | 0.00 |
| 2 | C1-S2-C4-C5 -63°; C8-C10-C11-F12 66° | 0.18 |
| 3 | C1-S2-C4-C5 47°; C8-C10-C11-F12 177° | 2.80 |
| 4 | C1-S2-C4-C5 -63°; C8-C10-C11-F12 -66° | 3.90 |
| 5 | C1-S2-C4-C5 51°; C8-C10-C11-F12 -66° | 3.99 |

### O=C(O)CNC(=S)NF

| conformer | shape | relative energy (kcal/mol) |
| --- | --- | --- |
| 1 | O1-C2-O3-H10 0°; O1-C2-C4-N5 -1°; C2-C4-N5-C6 -180°; C4-N5-C6-S7 0°; N5-C6-N8-F9 26° | 0.00 |
| 2 | O1-C2-O3-H10 -1°; O1-C2-C4-N5 11°; C2-C4-N5-C6 79°; C4-N5-C6-S7 7°; N5-C6-N8-F9 25° | 1.55 |
| 3 | O1-C2-O3-H10 3°; O1-C2-C4-N5 -164°; C2-C4-N5-C6 73°; C4-N5-C6-S7 4°; N5-C6-N8-F9 26° | 2.60 |
| 4 | O1-C2-O3-H10 0°; O1-C2-C4-N5 -177°; C2-C4-N5-C6 -180°; C4-N5-C6-S7 -1°; N5-C6-N8-F9 -26° | 2.66 |
| 5 | O1-C2-O3-H10 0°; O1-C2-C4-N5 5°; C2-C4-N5-C6 -173°; C4-N5-C6-S7 -2°; N5-C6-N8-F9 173° | 7.28 |

### COCOCOCC#N

| conformer | shape | relative energy (kcal/mol) |
| --- | --- | --- |
| 1 | C1-O2-C3-O4 69°; O2-C3-O4-C5 72°; C3-O4-C5-O6 76°; O4-C5-O6-C7 66°; C5-O6-C7-C8 70° | 0.00 |
| 2 | C1-O2-C3-O4 72°; O2-C3-O4-C5 97°; C3-O4-C5-O6 -60°; O4-C5-O6-C7 -61°; C5-O6-C7-C8 -64° | 1.07 |
| 3 | C1-O2-C3-O4 -67°; O2-C3-O4-C5 -67°; C3-O4-C5-O6 -154°; O4-C5-O6-C7 59°; C5-O6-C7-C8 59° | 1.79 |
| 4 | C1-O2-C3-O4 66°; O2-C3-O4-C5 89°; C3-O4-C5-O6 -99°; O4-C5-O6-C7 79°; C5-O6-C7-C8 62° | 1.89 |
| 5 | C1-O2-C3-O4 173°; O2-C3-O4-C5 -71°; C3-O4-C5-O6 -75°; O4-C5-O6-C7 -66°; C5-O6-C7-C8 -70° | 2.70 |

### N#C[C@@](N)(O)CCCl

| conformer | shape | relative energy (kcal/mol) |
| --- | --- | --- |
| 1 | C2-C3-N4-H9 -78°; C2-C3-O5-H11 -156°; C2-C3-C6-C7 48°; C3-C6-C7-Cl8 72° | 0.00 |
| 2 | C2-C3-N4-H9 -44°; C2-C3-O5-H11 -74°; C2-C3-C6-C7 -62°; C3-C6-C7-Cl8 178° | 0.20 |
| 3 | C2-C3-N4-H9 -74°; C2-C3-O5-H11 -161°; C2-C3-C6-C7 -60°; C3-C6-C7-Cl8 -178° | 0.40 |
| 4 | C2-C3-N4-H9 178°; C2-C3-O5-H11 61°; C2-C3-C6-C7 59°; C3-C6-C7-Cl8 -179° | 0.41 |
| 5 | C2-C3-N4-H9 -163°; C2-C3-O5-H11 -75°; C2-C3-C6-C7 57°; C3-C6-C7-Cl8 178° | 1.35 |